Calculated tautomers (gas phase, 298.15 K, from a machine-learned potential, ±0.04 eV):

tautomer A	tautomer B	ΔH (A to B) (eV)	ΔG (A to B) (eV)
C=CC1C(=C(O)O)C1(CC(=O)c1ccccc1)Sc1cnno1	C=CC1C(C(=O)O)C1(CC(=O)c1ccccc1)Sc1cnno1	-1.316	-1.332
C=CC1C(=C(O)O)C1(C=C(O)c1ccccc1)Sc1cnno1	C=CC1C(C(=O)O)C1(CC(=O)c1ccccc1)Sc1cnno1	-1.862	-1.864
C=CC1C(C(=O)O)C1(C=C(O)c1ccccc1)Sc1cnno1	C=CC1C(C(=O)O)C1(CC(=O)c1ccccc1)Sc1cnno1	-0.414	-0.425